Proton affinities of CCCOS(=O)(=O)c1ccccc1 (calculated, gas phase, 298.15 K, from a machine-learned potential, ±2 kJ/mol)

{"ion_formed": "CCCOS(=O)(=[OH+])c1ccccc1", "atom": "O", "proton_affinity_kj_per_mol": 824}
{"ion_formed": "CCC[OH+]S(=O)(=O)c1ccccc1", "atom": "O", "proton_affinity_kj_per_mol": 778}